Deprotonation enthalpy by substituent, calculated (gas phase, 298.15 K, machine-learned potential, ±2 kJ/mol)

{"substituent": "carboxy", "molecule": "CC(CCC(=O)O)C(=O)O", "product": "CC(C[CH-]C(=O)O)C(=O)O", "deprotonation_enthalpy_kj_per_mol": 1473.3}
{"substituent": "acetyl", "molecule": "CC(=O)CCC(C)C(=O)O", "product": "CC(=O)[CH-]CC(C)C(=O)O", "deprotonation_enthalpy_kj_per_mol": 1431.3}
{"substituent": "methylsulfonyl", "molecule": "CC(CCS(C)(=O)=O)C(=O)O", "product": "CC(C[CH-]S(C)(=O)=O)C(=O)O", "deprotonation_enthalpy_kj_per_mol": 1491.6}
{"substituent": "carbamoyl", "molecule": "CC(CCC(N)=O)C(=O)O", "product": "CC(C[CH-]C(N)=O)C(=O)O", "deprotonation_enthalpy_kj_per_mol": 1480.0}
{"substituent": "cyano", "molecule": "CC(CCC#N)C(=O)O", "product": "CC(C[CH-]C#N)C(=O)O", "deprotonation_enthalpy_kj_per_mol": 1516.3}
{"substituent": "nitro", "molecule": "CC(CC[N+](=O)[O-])C(=O)O", "product": "CC(C[CH-][N+](=O)[O-])C(=O)O", "deprotonation_enthalpy_kj_per_mol": 1412.2}
{"substituent": "methoxycarbonyl", "molecule": "COC(=O)CCC(C)C(=O)O", "product": "COC(=O)[CH-]CC(C)C(=O)O", "deprotonation_enthalpy_kj_per_mol": 1473.3}